**Geometry, computed (isolated molecules, Å, at the energy minimum)**

25
C10H12O2S
H 2.1511 -1.7814 0.8907
O 1.6326 0.4747 0.4167
S 0.1499 0.6921 2.6025
H -0.5666 -0.7869 -0.6753
C -1.1085 2.3900 -0.3601
O 0.2745 1.7560 -1.9954
H -1.4708 2.6463 0.6192
H -0.3998 -3.4798 2.4089
C -0.9603 1.9260 -2.5315
C 1.0281 -0.0818 1.4676
H -2.8909 2.5228 -1.7343
H 0.6386 -1.9036 -1.2854
H -1.4548 -3.7058 0.9064
H 2.2725 2.1824 -0.4269
H 1.3204 -1.9377 2.4577
C -0.6321 -3.1988 1.3913
C 1.3975 1.8735 0.1372
H 1.3252 2.4208 1.0729
C -0.2441 -1.8300 -0.6485
C -1.8467 2.3164 -1.5833
C 0.0678 -2.2598 0.7537
C 1.2288 -1.5752 1.4379
H -1.0367 -2.4429 -1.0716
C 0.1686 2.0437 -0.6647
H -1.0440 1.7390 -3.5857
SMILES: C=C(C)CC(=S)OCc1ccco1

21
C7H10F2OS
S -1.4681 -1.9484 1.5108
C -2.9902 0.9826 0.9841
H -3.2487 0.4904 1.9192
H -2.2817 0.6023 -0.9789
C -1.3578 -0.7776 0.3802
O -0.2498 -0.3707 -0.2206
H 3.7330 -0.4983 -1.8726
F -4.0686 1.6784 0.5445
H 0.9455 -2.0546 -0.0829
C 2.0938 -0.2918 -0.5644
C 2.9037 -0.9778 -1.3717
H 3.0917 1.5873 -0.8301
F -2.0063 1.8856 1.2371
H 1.0943 -0.8961 1.2455
C 0.9948 -0.9954 0.1631
H -3.3679 -0.6455 -0.3123
H 1.3424 1.7122 -0.5929
C -2.5402 0.0246 -0.0934
H 2.3807 1.3540 0.7738
H 2.7581 -2.0349 -1.5451
C 2.2413 1.1737 -0.2936
SMILES: C=C(C)COC(=S)CC(F)F

25
C8H14O2S
C -1.5929 -1.4909 1.4135
H -2.9836 -0.4496 2.5856
H -2.4011 -2.7322 2.9624
C 0.3181 -0.0512 -1.3271
H 2.9463 0.9556 -2.0724
H 0.3399 2.3916 0.0660
C -0.6128 -1.5167 0.2839
C 0.9092 2.3454 -0.8646
H -0.7406 -3.1306 2.5060
H 2.8077 2.7912 0.0306
H 0.8774 3.3335 -1.3242
H -0.8840 -2.2748 -0.4547
H -2.0678 -3.5833 1.4502
S 1.3875 -1.1690 -1.8623
H -2.1905 0.5228 1.2231
O -0.5714 -0.2417 -0.3603
C -2.2913 -0.4099 1.7564
H 2.3899 1.0821 0.0710
H 0.3893 -1.7661 0.6400
H 0.7411 1.4041 -2.7998
C -1.7105 -2.8046 2.1262
H -0.8034 1.6249 -1.9640
C 0.2460 1.3586 -1.8341
O 3.1445 1.8245 -1.7073
C 2.3532 1.9863 -0.5443
SMILES: C=C(C)COC(=S)CCCO

25
C8H13NO2S
H 1.6103 0.1273 -0.5331
H -3.2867 -2.2587 2.3073
C -0.0431 -1.5671 3.3690
O 2.6704 0.1972 -3.0186
C -2.3537 -2.3497 2.8461
H 0.7734 -1.6750 2.6556
C 0.7013 0.2176 -1.1314
C 1.9351 2.2141 -4.0816
H 0.5241 -0.7691 -1.5660
C -1.5393 -0.3318 1.7222
C -0.4440 0.5275 -0.2041
H -2.2605 -3.1644 3.5503
S -1.4475 1.8086 -0.3242
H 1.8144 1.7685 -5.0665
H -2.5084 -0.3507 1.2269
H -0.0220 -2.4127 4.0521
H -1.4288 0.6273 2.2320
C 1.8698 1.1173 -3.0492
C -1.3577 -1.4837 2.6564
H 0.1960 1.9701 -2.1711
H 1.1756 2.9790 -3.9374
H 2.9214 2.6694 -4.0407
H 0.1441 -0.6546 3.9379
N 0.8584 1.2121 -2.1525
O -0.5026 -0.4185 0.7205
SMILES: C=C(C)COC(=S)CNC(C)=O

22
C7H12OS2
C 0.3351 2.5870 0.4321
H -0.3782 -3.2456 0.7666
H 0.2615 3.5840 0.8594
C 2.3671 -2.8980 0.2327
C -0.9384 0.8660 -0.9347
S -0.5480 -1.9639 -1.7645
H -2.8710 2.7114 -0.9232
H 1.1882 2.5607 -0.2483
H 3.4276 -2.8261 0.4618
O -0.7182 -0.1068 0.1048
H 2.1819 -2.4874 -0.7563
H -0.8198 -1.8637 1.8040
H -1.8870 0.6499 -1.4238
C -0.9235 2.2137 -0.2889
H -1.9672 4.0164 0.0259
C -0.2018 -2.1936 0.9703
H -0.1381 0.7592 -1.6694
C -1.9771 3.0231 -0.4006
H 2.0619 -3.9412 0.2622
S 1.5123 -1.9513 1.5033
C -0.5107 -1.3693 -0.2437
H 0.5433 1.8752 1.2305
SMILES: C=C(C)COC(=S)CSC

20
C7H10O2S
O 0.1872 0.4292 -0.3936
H 1.1825 -0.8606 1.8004
C -1.5368 1.9978 -0.1143
O -2.1829 1.6692 1.1137
H 1.8725 -3.1001 2.4746
H -1.7780 0.0175 -0.8852
C -1.0716 0.8454 -0.9367
H -3.6766 1.5556 -0.3927
S 0.3060 -1.3820 -2.3060
H -0.9334 1.1255 -1.9816
H -0.8570 2.8394 -0.0470
H 2.6759 -1.5997 -0.8023
H 2.6338 0.0281 -0.0927
C 2.1229 -2.7117 1.4984
C -2.9672 2.2353 0.0626
H -3.3178 3.2423 0.2420
C 0.8207 -0.5850 -0.9819
H 2.6863 -3.3532 0.8340
C 2.0791 -0.9051 -0.2191
C 1.7543 -1.4878 1.1276
SMILES: C=CCC(=S)OC[C@H]1CO1